Computed effects of one substituent (isolated molecules, 298.15 K, ±0.02 eV)

Bond dissociation enthalpy:

substituent,molecule,product,bond dissociation enthalpy (eV)
methoxy,COC(=O)CCc1cccc(OC)c1,COC(=O)C[CH]c1cccc(OC)c1 + [H],3.840
trifluoromethyl,COC(=O)CCc1cccc(C(F)(F)F)c1,COC(=O)C[CH]c1cccc(C(F)(F)F)c1 + [H],3.853
isopropyl,COC(=O)CCc1cccc(C(C)C)c1,COC(=O)C[CH]c1cccc(C(C)C)c1 + [H],3.855
carboxy,COC(=O)CCc1cccc(C(=O)O)c1,COC(=O)C[CH]c1cccc(C(=O)O)c1 + [H],3.857
mercapto,COC(=O)CCc1cccc(S)c1,COC(=O)C[CH]c1cccc(S)c1 + [H],3.858
aminomethyl,COC(=O)CCc1cccc(CN)c1,COC(=O)C[CH]c1cccc(CN)c1 + [H],3.859
methyl,COC(=O)CCc1cccc(C)c1,COC(=O)C[CH]c1cccc(C)c1 + [H],3.861
acetyl,COC(=O)CCc1cccc(C(C)=O)c1,COC(=O)C[CH]c1cccc(C(C)=O)c1 + [H],3.865
dimethylamino,COC(=O)CCc1cccc(N(C)C)c1,COC(=O)C[CH]c1cccc(N(C)C)c1 + [H],3.866
acetamido,COC(=O)CCc1cccc(NC(C)=O)c1,COC(=O)C[CH]c1cccc(NC(C)=O)c1 + [H],3.866
fluoro,COC(=O)CCc1cccc(F)c1,COC(=O)C[CH]c1cccc(F)c1 + [H],3.871
tert-butyl,COC(=O)CCc1cccc(C(C)(C)C)c1,COC(=O)C[CH]c1cccc(C(C)(C)C)c1 + [H],3.872
methylsulfonyl,COC(=O)CCc1cccc(S(C)(=O)=O)c1,COC(=O)C[CH]c1cccc(S(C)(=O)=O)c1 + [H],3.872
vinyl,C=Cc1cccc(CCC(=O)OC)c1,C=Cc1cccc([CH]CC(=O)OC)c1 + [H],3.875
chloro,COC(=O)CCc1cccc(Cl)c1,COC(=O)C[CH]c1cccc(Cl)c1 + [H],3.875
ethyl,CCc1cccc(CCC(=O)OC)c1,CCc1cccc([CH]CC(=O)OC)c1 + [H],3.877
phenyl,COC(=O)CCc1cccc(-c2ccccc2)c1,COC(=O)C[CH]c1cccc(-c2ccccc2)c1 + [H],3.878
cyclopropyl,COC(=O)CCc1cccc(C2CC2)c1,COC(=O)C[CH]c1cccc(C2CC2)c1 + [H],3.881
amino,COC(=O)CCc1cccc(N)c1,COC(=O)C[CH]c1cccc(N)c1 + [H],3.884
hydroxymethyl,COC(=O)CCc1cccc(CO)c1,COC(=O)C[CH]c1cccc(CO)c1 + [H],3.886
methoxycarbonyl,COC(=O)CCc1cccc(C(=O)OC)c1,COC(=O)C[CH]c1cccc(C(=O)OC)c1 + [H],3.886
cyano,COC(=O)CCc1cccc(C#N)c1,COC(=O)C[CH]c1cccc(C#N)c1 + [H],3.888
formyl,COC(=O)CCc1cccc(C=O)c1,COC(=O)C[CH]c1cccc(C=O)c1 + [H],3.891
ethynyl,C#Cc1cccc(CCC(=O)OC)c1,C#Cc1cccc([CH]CC(=O)OC)c1 + [H],3.896
H,COC(=O)CCc1ccccc1,COC(=O)C[CH]c1ccccc1 + [H],3.899
carbamoyl,COC(=O)CCc1cccc(C(N)=O)c1,COC(=O)C[CH]c1cccc(C(N)=O)c1 + [H],3.903
nitro,COC(=O)CCc1cccc([N+](=O)[O-])c1,COC(=O)C[CH]c1cccc([N+](=O)[O-])c1 + [H],3.905
bromo,COC(=O)CCc1cccc(Br)c1,COC(=O)C[CH]c1cccc(Br)c1 + [H],3.905
methylthio,COC(=O)CCc1cccc(SC)c1,COC(=O)C[CH]c1cccc(SC)c1 + [H],3.917
hydroxy,COC(=O)CCc1cccc(O)c1,COC(=O)C[CH]c1cccc(O)c1 + [H],3.925
acetoxy,COC(=O)CCc1cccc(OC(C)=O)c1,COC(=O)C[CH]c1cccc(OC(C)=O)c1 + [H],3.969

Deprotonation enthalpy:

substituent,molecule,product,deprotonation enthalpy (eV)
nitro,NCOC[N+](=O)[O-],NCO[CH-][N+](=O)[O-],15.293
formyl,NCOCC=O,NCO[CH-]C=O,15.397
acetyl,CC(=O)COCN,CC(=O)[CH-]OCN,15.556
carboxy,NCOCC(=O)O,NCO[CH-]C(=O)O,15.758
methylsulfonyl,CS(=O)(=O)COCN,CS(=O)(=O)[CH-]OCN,15.760
methoxycarbonyl,COC(=O)COCN,COC(=O)[CH-]OCN,15.880
cyano,N#CCOCN,N#C[CH-]OCN,16.059
carbamoyl,NCOCC(N)=O,NCO[CH-]C(N)=O,16.245

Oxime formation with NO:

substituent,molecule,product,reaction enthalpy (eV)
nitro,NCC(=O)C[N+](=O)[O-],NCC(C[N+](=O)[O-])=NO + O,-0.590
methylsulfonyl,CS(=O)(=O)CC(=O)CN,CS(=O)(=O)CC(CN)=NO + O,-0.530
chloro,NCC(=O)CCl,NCC(CCl)=NO + O,-0.528
bromo,NCC(=O)CBr,NCC(CBr)=NO + O,-0.524
trifluoromethyl,NCC(=O)CC(F)(F)F,NCC(CC(F)(F)F)=NO + O,-0.521
carboxy,NCC(=O)CC(=O)O,NCC(CC(=O)O)=NO + O,-0.514
sulfooxy,NCC(=O)COS(=O)(=O)O,NCC(COS(=O)(=O)O)=NO + O,-0.507
methoxycarbonyl,COC(=O)CC(=O)CN,COC(=O)CC(CN)=NO + O,-0.489
trifluoromethoxy,NCC(=O)COC(F)(F)F,NCC(COC(F)(F)F)=NO + O,-0.482
cyano,N#CCC(=O)CN,N#CCC(CN)=NO + O,-0.479
mercapto,NCC(=O)CS,NCC(CS)=NO + O,-0.479
dimethylamino,CN(C)CC(=O)CN,CN(C)CC(CN)=NO + O,-0.474
hydroxymethyl,NCC(=O)CCO,NCC(CCO)=NO + O,-0.468
methoxy,COCC(=O)CN,COCC(CN)=NO + O,-0.461
carbamoyl,NCC(=O)CC(N)=O,NCC(CC(N)=O)=NO + O,-0.461
nitrosooxy,NCC(=O)CON=O,NCC(CON=O)=NO + O,-0.459
4-fluorophenyl,NCC(=O)Cc1ccc(F)cc1,NCC(Cc1ccc(F)cc1)=NO + O,-0.459
methylthio,CSCC(=O)CN,CSCC(CN)=NO + O,-0.457
fluoro,NCC(=O)CF,NCC(CF)=NO + O,-0.450
acetamido,CC(=O)NCC(=O)CN,CC(=O)NCC(CN)=NO + O,-0.447
vinyl,C=CCC(=O)CN,C=CCC(CN)=NO + O,-0.446
benzyl,NCC(=O)CCc1ccccc1,NCC(CCc1ccccc1)=NO + O,-0.444
hydroxy,NCC(=O)CO,NCC(CO)=NO + O,-0.439
H,CC(=O)CN,CC(CN)=NO + O,-0.438
phenyl,NCC(=O)Cc1ccccc1,NCC(Cc1ccccc1)=NO + O,-0.432
ethynyl,C#CCC(=O)CN,C#CCC(CN)=NO + O,-0.431
cyclopropyl,NCC(=O)CC1CC1,NCC(CC1CC1)=NO + O,-0.429
amino,NCC(=O)CN,NCC(CN)=NO + O,-0.424
isopropyl,CC(C)CC(=O)CN,CC(C)CC(CN)=NO + O,-0.416
ethyl,CCCC(=O)CN,CCCC(CN)=NO + O,-0.415
tert-butyl,CC(C)(C)CC(=O)CN,CC(C)(C)CC(CN)=NO + O,-0.407
methyl,CCC(=O)CN,CCC(CN)=NO + O,-0.401
acetoxy,CC(=O)OCC(=O)CN,CC(=O)OCC(CN)=NO + O,-0.394
aminomethyl,NCCC(=O)CN,NCCC(CN)=NO + O,-0.393